**Geometry of CS/C=C/S(C)(=O)=O, C4H8O2S2 (computed, isolated molecules, Å, at the energy minimum)**

Rotational constants (GHz): 3.629, 0.640, 0.620

16
CS/C=C/S(C)(=O)=O
C -0.689 3.364 0.237
S -1.684 1.878 0.008
C -0.428 0.706 -0.202
C -0.641 -0.588 -0.463
S 0.733 -1.635 -0.718
C 0.712 -2.709 0.684
O 1.926 -0.840 -0.640
O 0.470 -2.436 -1.876
H -1.391 4.180 0.388
H -0.092 3.565 -0.648
H -0.056 3.271 1.114
H 0.595 1.058 -0.124
H -1.615 -1.040 -0.593
H 1.535 -3.406 0.540
H 0.858 -2.122 1.586
H -0.233 -3.245 0.707